One bond to hydrogen stretched or pressed: calculated positions (Å) and forces (meV/Å, ±9); atoms in the order of the SMILES, hydrogens last

molecule	bond	relaxed length (Å)	length (Å)	force on H, away from its neighbour (meV/Å)	energy above the relaxed shape (meV)
COC/C=C(\C)C=O	C3–H12	1.096	1.008	3572	144
C#CCC(O)(O)CS(C)(=O)=O	C3–H13	1.090	0.960	6285	358
CO[C@@H](CC=O)C[Si](C)(C)C	C10–H25	1.090	0.959	6397	369
C=C/C=C(\N)C(=O)c1ccccc1	C11–H22	1.081	1.297	-4187	554

COC/C=C(\C)C=O:

{"atoms": ["C", "O", "C", "C", "C", "C", "C", "O", "H", "H", "H", "H", "H", "H", "H", "H", "H", "H"],
 "positions": [[-1.757, 2.223, 1.592], [-1.661, 1.265, 0.564], [-0.459, 0.536, 0.654], [-0.436, -0.463, -0.452], [0.649, -1.088, -0.928], [2.054, -0.903, -0.451], [0.431, -2.058, -2.016], [1.319, -2.696, -2.54], [-2.702, 2.742, 1.465], [-1.735, 1.747, 2.577], [-0.938, 2.946, 1.535], [0.332, 1.158, 0.598], [-0.402, 0.025, 1.626], [-1.406, -0.697, -0.878], [2.374, -1.771, 0.128], [2.73, -0.827, -1.301], [2.158, -0.018, 0.171], [-0.619, -2.173, -2.34]],
 "forces": [[13.0, -7.0, -7.0], [-133.0, 14.0, -14.0], [-2563.0, -2106.0, 225.0], [-50.0, -58.0, 4.0], [-3.0, -5.0, -23.0], [7.0, -24.0, -16.0], [36.0, -7.0, -1.0], [-30.0, 9.0, 10.0], [2.0, -1.0, 0.0], [-7.0, 1.0, 0.0], [2.0, 18.0, 9.0], [2797.0, 2211.0, -218.0], [-58.0, -71.0, 13.0], [-12.0, -8.0, -9.0], [-2.0, 12.0, -13.0], [-6.0, 1.0, 14.0], [6.0, 21.0, 25.0], [1.0, 3.0, -1.0]]}

C#CCC(O)(O)CS(C)(=O)=O:

{"atoms": ["C", "C", "C", "C", "O", "O", "C", "S", "C", "O", "O", "H", "H", "H", "H", "H", "H", "H", "H", "H", "H"],
 "positions": [[-2.874, -1.229, 1.526], [-2.529, -0.369, 0.758], [-2.086, 0.681, -0.152], [-0.624, 0.532, -0.59], [-0.392, 1.605, -1.443], [-0.413, -0.7, -1.247], [0.3, 0.532, 0.625], [2.04, 0.432, 0.259], [2.364, -1.267, -0.074], [2.277, 1.18, -0.953], [2.743, 0.793, 1.452], [-3.191, -1.988, 2.199], [-2.192, 1.543, 0.257], [-2.693, 0.682, -1.059], [0.566, 1.654, -1.59], [-0.876, -0.647, -2.088], [0.205, 1.475, 1.163], [0.056, -0.287, 1.301], [1.753, -1.584, -0.911], [2.152, -1.843, 0.822], [3.425, -1.312, -0.31]],
 "forces": [[-24.0, -51.0, 46.0], [15.0, -70.0, -39.0], [671.0, -5323.0, -2593.0], [-15.0, -139.0, -94.0], [-35.0, 4.0, 20.0], [40.0, 15.0, 9.0], [-7.0, -16.0, 32.0], [12.0, 8.0, -39.0], [1.0, 15.0, 19.0], [-6.0, -11.0, 14.0], [4.0, 3.0, 17.0], [4.0, 14.0, -13.0], [-682.0, 5640.0, 2689.0], [18.0, -97.0, -45.0], [8.0, 5.0, -1.0], [-2.0, -2.0, 1.0], [1.0, -1.0, 2.0], [5.0, 16.0, -12.0], [-7.0, -7.0, -7.0], [-3.0, -3.0, -3.0], [1.0, -1.0, -5.0]]}

CO[C@@H](CC=O)C[Si](C)(C)C:

{"atoms": ["C", "O", "C", "C", "C", "O", "C", "Si", "C", "C", "C", "H", "H", "H", "H", "H", "H", "H", "H", "H", "H", "H", "H", "H", "H", "H", "H", "H", "H"],
 "positions": [[0.701, 1.452, 2.356], [-0.016, 0.471, 1.644], [0.808, -0.372, 0.845], [1.491, -1.419, 1.717], [2.574, -2.194, 1.024], [2.99, -1.956, -0.085], [-0.079, -0.991, -0.221], [-1.06, 0.264, -1.23], [-2.63, 0.759, -0.352], [0.003, 1.77, -1.547], [-1.502, -0.537, -2.863], [1.307, 2.064, 1.681], [1.358, 1.019, 3.116], [-0.029, 2.085, 2.853], [1.579, 0.239, 0.363], [0.753, -2.126, 2.107], [1.958, -0.961, 2.595], [3.008, -3.023, 1.612], [0.55, -1.575, -0.895], [-0.775, -1.69, 0.254], [-3.202, 1.473, -0.947], [-2.403, 1.211, 0.612], [-3.268, -0.109, -0.174], [-0.515, 2.478, -2.196], [0.213, 2.223, -0.728], [0.941, 1.498, -2.035], [-2.088, -1.444, -2.71], [-2.093, 0.139, -3.483], [-0.607, -0.81, -3.425]],
 "forces": [[-3.0, 25.0, 17.0], [-1.0, -5.0, -21.0], [-20.0, -35.0, 12.0], [-5.0, 15.0, 12.0], [12.0, 18.0, -43.0], [-9.0, -1.0, 28.0], [3.0, 28.0, 13.0], [4.0, -39.0, -114.0], [0.0, 0.0, 16.0], [-1322.0, -2847.0, -5230.0], [2.0, -14.0, 20.0], [2.0, -2.0, -6.0], [2.0, -3.0, 0.0], [6.0, -9.0, -6.0], [13.0, 15.0, -5.0], [-3.0, 8.0, -1.0], [-3.0, -13.0, -12.0], [5.0, -14.0, 9.0], [4.0, -6.0, -10.0], [-7.0, -10.0, 10.0], [-3.0, 5.0, -1.0], [-9.0, -2.0, -5.0], [7.0, 4.0, -1.0], [-12.0, -77.0, -72.0], [1390.0, 3007.0, 5472.0], [-42.0, -52.0, -80.0], [-3.0, -2.0, -5.0], [-5.0, 3.0, -5.0], [-5.0, 5.0, 9.0]]}

C=C/C=C(\N)C(=O)c1ccccc1:

{"atoms": ["C", "C", "C", "C", "N", "C", "O", "C", "C", "C", "C", "C", "C", "H", "H", "H", "H", "H", "H", "H", "H", "H", "H", "H"],
 "positions": [[-3.14, -1.497, 1.775], [-2.854, -0.333, 1.174], [-1.617, -0.084, 0.468], [-1.345, 1.049, -0.224], [-2.2, 2.13, -0.356], [-0.073, 1.222, -0.978], [-0.024, 2.057, -1.869], [1.123, 0.391, -0.667], [1.935, -0.005, -1.733], [3.09, -0.735, -1.497], [3.458, -1.053, -0.192], [2.669, -0.638, 0.874], [1.499, 0.077, 0.639], [-2.446, -2.326, 1.745], [-4.07, -1.642, 2.305], [-3.575, 0.474, 1.237], [-0.873, -0.865, 0.475], [-3.182, 1.922, -0.319], [-1.946, 2.71, -1.142], [1.647, 0.271, -2.738], [3.708, -1.05, -2.326], [4.544, -1.726, 0.029], [2.963, -0.869, 1.887], [0.892, 0.409, 1.469]],
 "forces": [[-34.0, -10.0, 17.0], [7.0, 35.0, -15.0], [-3.0, 20.0, -4.0], [-28.0, 36.0, -2.0], [16.0, -36.0, 20.0], [-5.0, -10.0, 0.0], [5.0, -5.0, 1.0], [5.0, 9.0, -45.0], [-30.0, 22.0, 87.0], [220.0, -130.0, -17.0], [3126.0, -1939.0, 617.0], [182.0, -122.0, 83.0], [16.0, -12.0, -30.0], [9.0, -8.0, 0.0], [15.0, -1.0, -5.0], [8.0, -17.0, 0.0], [8.0, -17.0, 0.0], [-5.0, 3.0, -1.0], [4.0, 6.0, -10.0], [9.0, -7.0, -4.0], [-18.0, 5.0, 5.0], [-3507.0, 2175.0, -708.0], [-7.0, 10.0, 15.0], [7.0, -5.0, -4.0]]}